Deprotonation enthalpies, calculated (isolated molecules, 298.15 K, ±0.02 eV)

**CC(=O)CNc1cccc(C(C)=O)c1**

ion formed: atom, deprotonation enthalpy (eV)
CC(=O)[CH-]Nc1cccc(C(C)=O)c1: C, 15.209
CC(=O)C[N-]c1cccc(C(C)=O)c1: N, 15.270
[CH2-]C(=O)CNc1cccc(C(C)=O)c1: C, 15.323
[CH2-]C(=O)c1cccc(NCC(C)=O)c1: C, 15.707

**CC(=O)CNc1cccc(C(C)C)c1**

CC(=O)[CH-]Nc1cccc(C(C)C)c1: C, 15.376
[CH2-]C(=O)CNc1cccc(C(C)C)c1: C, 15.460
CC(=O)C[N-]c1cccc(C(C)C)c1: N, 15.491

**CC(=O)CNc1cccc(C=O)c1**

CC(=O)[CH-]Nc1cccc(C=O)c1: C, 15.166
CC(=O)C[N-]c1cccc(C=O)c1: N, 15.189
[CH2-]C(=O)CNc1cccc(C=O)c1: C, 15.289

**CC(=O)CNc1cccc(Cc2ccccc2)c1**

CC(=O)[CH-]Nc1cccc(Cc2ccccc2)c1: C, 15.349
CC(=O)C[N-]c1cccc(Cc2ccccc2)c1: N, 15.433
[CH2-]C(=O)CNc1cccc(Cc2ccccc2)c1: C, 15.440

**CC(=O)CNc1cccc(Cl)c1**

CC(=O)[CH-]Nc1cccc(Cl)c1: C, 15.206
CC(=O)C[N-]c1cccc(Cl)c1: N, 15.228
[CH2-]C(=O)CNc1cccc(Cl)c1: C, 15.327

**CC(=O)CNc1cccc(F)c1**

CC(=O)[CH-]Nc1cccc(F)c1: C, 15.238
CC(=O)C[N-]c1cccc(F)c1: N, 15.293
[CH2-]C(=O)CNc1cccc(F)c1: C, 15.351

**CC(=O)CNc1cccc(N(C)C)c1**

CC(=O)[CH-]Nc1cccc(N(C)C)c1: C, 15.426
[CH2-]C(=O)CNc1cccc(N(C)C)c1: C, 15.507
CC(=O)C[N-]c1cccc(N(C)C)c1: N, 15.535

**CC(=O)CNc1cccc(N)c1**

CC(=O)[CH-]Nc1cccc(N)c1: C, 15.403
[CH2-]C(=O)CNc1cccc(N)c1: C, 15.492
CC(=O)C[N-]c1cccc(N)c1: N, 15.522
CC(=O)CNc1cccc([NH-])c1: N, 15.813